Bond dissociation enthalpies of O=[N+]([O-])c1ccc(O)[nH]1 (computed, gas phase, 298.15 K, machine-learned potential, ±0.5 kcal/mol):

bond: radicals formed, bond dissociation enthalpy (kcal/mol)
O-H: [O]c1ccc([N+](=O)[O-])[nH]1 + [H], 72.0
C-N: O=[N+][O-] + Oc1cc[c][nH]1, 83.0
N-H: O=[N+]([O-])C1=CC=C(O)[N]1 + [H], 85.1
C-O: O=[N+]([O-])c1cc[c][nH]1 + [OH], 117.1
C-H: O=[N+]([O-])c1c[c]c(O)[nH]1 + [H], 120.8
C-H: O=[N+]([O-])c1[c]cc(O)[nH]1 + [H], 121.5